Calculated tautomeric equilibria (gas phase, 298.15 K, from a machine-learned potential, ±3 kJ/mol)

| tautomer A | tautomer B | ΔH (A to B) (kJ/mol) | ΔG (A to B) (kJ/mol) |
| --- | --- | --- | --- |
| C=C(O)c1ccc2cc(C(C)(C)C)oc2c1 | CC(=O)c1ccc2cc(C(C)(C)C)oc2c1 | -54 | -55 |